Vibrations (calculated, isolated molecules, harmonic)

CC1(C)C[C@H]2[C@H](C#N)S[C@]21C#Cc1cnc(NO)c(N)c1Br, C15H15BrN4OS

Harmonic vibrations (cm^-1): 8, 23, 34, 48, 74, 78, 93, 122, 142, 157, 170, 201, 210, 218, 233, 242, 273, 280, 289, 302, 312, 337, 368, 376, 394, 404, 420, 442, 453, 470, 484, 496, 531, 546, 551, 591, 602, 620, 650, 678, 697, 723, 743, 770, 809, 815, 848, 916, 917, 927, 947, 963, 971, 981, 1011, 1023, 1037, 1048, 1070, 1129, 1141, 1146, 1173, 1190, 1233, 1240, 1249, 1276, 1292, 1297, 1308, 1344, 1352, 1359, 1406, 1410, 1420, 1467, 1481, 1490, 1491, 1502, 1506, 1514, 1547, 1601, 1627, 1664, 2283, 2286, 3027, 3030, 3066, 3096, 3101, 3104, 3116, 3117, 3120, 3132, 3205, 3482, 3525, 3564, 3632
Zero-point energy: 175.7 kcal/mol
Entropy at 298.15 K (vibrations below 60 cm^-1 counted as 60): 644.4 J/(mol K)
Rotational constants (GHz): 0.343, 0.118, 0.093

CC1(C)C[C@H]2[C@H](C#N)S[C@@]21C#Cc1cnc(NO)c(N)c1Br, C15H15BrN4OS

Harmonic vibrations (cm^-1): 6, 25, 32, 66, 77, 88, 97, 115, 138, 166, 173, 184, 190, 207, 221, 242, 249, 270, 293, 296, 345, 355, 369, 394, 401, 410, 419, 431, 453, 456, 478, 489, 507, 539, 546, 570, 590, 620, 648, 679, 684, 692, 712, 736, 763, 809, 824, 886, 911, 918, 932, 942, 970, 1002, 1023, 1032, 1054, 1067, 1074, 1122, 1132, 1142, 1162, 1186, 1214, 1247, 1262, 1268, 1285, 1296, 1324, 1342, 1355, 1410, 1411, 1426, 1466, 1469, 1484, 1491, 1493, 1500, 1510, 1515, 1546, 1600, 1627, 1664, 2277, 2285, 3035, 3041, 3076, 3092, 3106, 3110, 3113, 3131, 3136, 3148, 3200, 3480, 3527, 3569, 3635
Zero-point energy: 175.5 kcal/mol
Entropy at 298.15 K (vibrations below 60 cm^-1 counted as 60): 645.0 J/(mol K)
Rotational constants (GHz): 0.365, 0.124, 0.098

CC1(C)C[C@H]2[C@@H](C#N)S[C@]21C#Cc1cnc(NO)c(N)c1Br, C15H15BrN4OS

Harmonic vibrations (cm^-1): 6, 27, 32, 61, 75, 79, 86, 119, 139, 161, 174, 196, 205, 211, 232, 242, 272, 280, 289, 304, 318, 340, 366, 369, 395, 401, 434, 444, 448, 466, 471, 519, 530, 546, 551, 599, 614, 620, 647, 677, 694, 721, 741, 769, 810, 812, 855, 880, 915, 925, 930, 964, 978, 991, 1010, 1021, 1036, 1070, 1071, 1101, 1127, 1163, 1185, 1196, 1234, 1242, 1249, 1277, 1296, 1310, 1321, 1336, 1352, 1356, 1406, 1410, 1420, 1467, 1484, 1488, 1492, 1502, 1506, 1513, 1547, 1600, 1627, 1663, 2284, 2286, 3027, 3030, 3073, 3098, 3101, 3103, 3115, 3116, 3122, 3136, 3204, 3482, 3526, 3566, 3634
Zero-point energy: 175.7 kcal/mol
Entropy at 298.15 K (vibrations below 60 cm^-1 counted as 60): 645.1 J/(mol K)
Rotational constants (GHz): 0.413, 0.102, 0.087

CC1(C)CC[C@H](NC(=O)[C@@H]2CC[C@H]3C[C@H]([N+](=O)[O-])CN[C@@H]3N2)S1, C15H26N4O3S

Harmonic vibrations (cm^-1): 10, 20, 28, 36, 42, 50, 84, 100, 132, 165, 184, 223, 232, 242, 249, 254, 293, 299, 310, 324, 344, 347, 362, 377, 395, 399, 409, 432, 470, 476, 488, 520, 545, 569, 591, 603, 609, 624, 657, 679, 739, 780, 795, 816, 832, 854, 869, 878, 899, 901, 909, 933, 943, 952, 962, 968, 986, 995, 1011, 1030, 1033, 1046, 1068, 1081, 1121, 1140, 1146, 1150, 1160, 1163, 1168, 1175, 1186, 1192, 1226, 1235, 1244, 1247, 1262, 1269, 1284, 1302, 1306, 1311, 1333, 1334, 1337, 1360, 1361, 1365, 1371, 1380, 1387, 1391, 1396, 1404, 1404, 1412, 1416, 1422, 1471, 1476, 1481, 1486, 1486, 1491, 1494, 1497, 1499, 1501, 1505, 1511, 1551, 1603, 1744, 2901, 2989, 3005, 3017, 3025, 3028, 3036, 3037, 3038, 3042, 3047, 3076, 3085, 3095, 3099, 3101, 3106, 3108, 3109, 3119, 3125, 3127, 3128, 3491, 3516, 3582
Zero-point energy: 265.4 kcal/mol
Entropy at 298.15 K (vibrations below 60 cm^-1 counted as 60): 645.6 J/(mol K)
Rotational constants (GHz): 0.424, 0.104, 0.093

CC1(C)CC[C@H]2[C@@H](C1)NC[C@]2(Cl)/C=N/O, C11H19ClN2O

Harmonic vibrations (cm^-1): 52, 66, 83, 149, 159, 182, 209, 221, 247, 256, 278, 294, 305, 327, 336, 374, 402, 403, 406, 426, 430, 502, 508, 610, 652, 692, 721, 779, 816, 840, 883, 907, 912, 940, 948, 958, 961, 980, 994, 1010, 1024, 1046, 1056, 1076, 1114, 1122, 1144, 1155, 1198, 1216, 1230, 1240, 1260, 1288, 1302, 1308, 1332, 1341, 1353, 1359, 1381, 1392, 1402, 1404, 1410, 1426, 1440, 1451, 1474, 1482, 1488, 1500, 1501, 1508, 1517, 1524, 1694, 2984, 3004, 3010, 3020, 3028, 3047, 3050, 3053, 3055, 3066, 3092, 3098, 3099, 3103, 3124, 3128, 3142, 3562, 3842
Zero-point energy: 185.7 kcal/mol
Entropy at 298.15 K (vibrations below 60 cm^-1 counted as 60): 503.5 J/(mol K)
Rotational constants (GHz): 0.939, 0.348, 0.298